Geometry, calculated (isolated molecules, Å, at the energy minimum)

CN(C)[C@H]1CCC[C@@H](S(C)(=O)=O)C1, C9H19NO2S

Rotational constants (GHz): 1.331, 0.396, 0.351

32
CN(C)[C@H]1CCC[C@@H](S(C)(=O)=O)C1
C -0.0970 1.5341 0.3286
C 0.0505 0.0592 0.6869
H 1.1399 -2.9581 -2.0954
H 1.4708 -0.3133 -0.8499
C -0.4750 -0.5555 -1.6876
C -1.0633 1.7394 -0.8377
S -0.6965 2.5018 1.7058
O -1.9117 1.9043 2.1850
O -0.6895 3.8806 1.3055
H -0.9568 -3.1596 -0.7664
H 0.3536 1.2999 -2.3960
H 2.5420 -2.1953 -1.3167
H 0.8755 1.9702 0.0812
H 0.2235 2.9778 3.7630
H 0.5515 1.2840 3.3113
C 0.5334 2.3111 2.9616
H -1.0095 -2.4285 0.8491
H 0.7784 -0.0875 1.4850
C -0.6100 0.9217 -2.0420
H -0.0423 -3.8714 0.5693
H 1.9507 -3.7565 -0.7428
H -1.1240 2.7984 -1.0838
H -1.3201 1.0538 -2.8585
C 0.5118 -0.7385 -0.5319
H -0.1472 -1.1245 -2.5588
H 1.4986 2.6212 2.5704
H -2.0589 1.4157 -0.5249
C -0.3644 -2.9283 0.1300
H -1.4545 -0.9437 -1.3954
N 0.8094 -2.1199 -0.1533
C 1.6458 -2.7867 -1.1341
H -0.9149 -0.3057 1.0425

O=C(CCO)c1ccc([N+](=O)[O-])cc1, C9H9NO4

Rotational constants (GHz): 2.510, 0.274, 0.252

23
O=C(CCO)c1ccc([N+](=O)[O-])cc1
H -0.1821 3.6467 -0.4427
H 0.3852 1.2412 3.0379
C 0.1063 2.5252 1.3547
H 0.7024 -2.6635 -2.9270
O 0.7938 -3.4568 -2.3918
C 0.2265 1.2922 1.9728
C -0.1615 -0.9533 -1.0697
H 0.2245 -0.8176 1.6576
C -0.0652 0.2543 -0.1894
C 0.1349 0.1504 1.1874
H -0.2715 -4.3951 -0.9644
H 0.8485 -2.4363 0.0744
C -0.0951 2.6623 -0.0114
O -0.2778 -0.8187 -2.2735
H -0.8899 -2.3921 0.3238
O 0.0539 4.8145 1.6201
C -0.1767 1.5141 -0.7820
H -0.3278 1.5732 -1.8496
C -0.1097 -2.3250 -0.4393
N 0.1922 3.7390 2.1820
C -0.2734 -3.4306 -1.4675
O 0.3942 3.5932 3.3777
H -1.2317 -3.3173 -1.9801

O=C(O)Cc1ccc(C2CCC2)[nH]1, C10H13NO2

Rotational constants (GHz): 1.424, 0.451, 0.368

26
O=C(O)Cc1ccc(C2CCC2)[nH]1
H -2.3018 -1.6336 1.5553
H -2.8676 0.8081 -3.1746
C 2.3182 -0.6577 1.8800
C -1.3122 -1.2671 1.3415
O 2.7266 1.2636 0.4791
C -1.2558 -0.4520 -2.4044
C 2.9315 0.6662 1.5074
C -1.8353 0.9094 -2.8433
H -0.8093 1.8287 -1.1448
N 0.3928 -0.3081 0.3106
H -0.1662 -0.4466 -2.4497
C -0.1581 -1.3866 2.1657
C -1.7666 1.3558 -1.3676
H 2.4379 -0.8285 2.9460
C -0.9473 -0.5846 0.2039
H -1.2803 1.4875 -3.5777
H 2.9215 -1.4117 1.3632
H 4.1614 1.9362 2.0946
C -1.7430 -0.1431 -0.9643
H -2.7653 -0.5014 -0.8414
O 3.7914 1.1124 2.4379
H -0.0895 -1.8701 3.1253
C 0.8784 -0.7757 1.5032
H -2.5680 1.9731 -0.9683
H -1.6256 -1.3579 -2.8793
H 0.9318 0.2838 -0.2983

CO[C@]1(N)Cc2c(ccc3c2CC[C@H]3NC(=O)CNC(C)=O)N1, C16H22N4O3

Rotational constants (GHz): 0.514, 0.132, 0.120

45
CO[C@]1(N)Cc2c(ccc3c2CC[C@H]3NC(=O)CNC(C)=O)N1
C 2.5428 -0.4730 -1.5417
H -1.2198 2.6248 1.4170
C -1.0537 -0.6514 4.0740
O -0.2506 -1.2402 3.3620
H -0.3034 -3.8661 -3.3995
H 0.7707 1.7097 5.4909
H -1.6945 -0.6163 -2.9978
C 1.1590 0.9243 -0.1477
C 0.7903 1.9041 0.9362
C 0.0014 0.4278 -0.7571
C 0.5961 1.0716 4.6304
C -1.2261 1.0644 -0.1610
C -2.4620 -1.1494 4.2658
H -3.0645 -0.4965 4.8930
H 1.2964 0.2982 -4.5039
H 3.3042 0.8682 -0.0448
H -1.6951 0.3779 0.5497
H -0.2149 -3.4445 -4.9818
N -0.5965 -3.1813 -4.0824
H -2.9304 -1.2485 3.2897
H -1.4401 0.9832 5.2321
H 3.5176 -0.8231 -1.8526
C -0.9069 -1.2422 -2.5803
C -0.6480 2.3000 0.5505
O -0.1176 -1.1734 -4.9284
N 0.8439 1.2379 2.2326
C 0.2708 0.1853 -4.8598
N 1.2729 -1.9257 -3.1408
H 0.7493 0.2316 2.2825
C 0.1135 -0.5178 -1.7558
N -0.7240 0.4789 4.7436
H -1.3878 -2.0390 -2.0108
H 0.1992 0.5698 -5.8725
H 1.4433 2.7731 0.9898
C -0.0793 -1.8910 -3.7129
C 1.3852 -0.9568 -2.1405
H -2.4184 -2.1386 4.7156
H -0.3894 0.7629 -4.2103
H 1.3262 0.2644 4.6113
H -0.5988 3.1312 -0.1538
H -1.9781 1.3210 -0.9071
H 2.0222 -2.0077 -3.8110
C 2.4176 0.4790 -0.5276
O 0.6647 3.1565 3.4356
C 0.7128 1.9367 3.3793

CS(=O)(=O)[C@H]1CC[C@@H]2CCC[C@H]2C1, C10H18O2S

Rotational constants (GHz): 1.689, 0.392, 0.349

31
CS(=O)(=O)[C@H]1CC[C@@H]2CCC[C@H]2C1
C -0.6826 -1.0205 -0.2284
H -0.7989 -2.1030 -0.1829
H -2.6215 -0.3645 1.5892
O 0.1724 -2.7848 -2.5514
H 1.0489 2.5277 0.1875
S 0.2984 -1.3623 -2.6996
H 1.7968 1.0528 0.7846
H 2.6390 -1.4853 -3.0127
H 0.3775 -0.8303 1.6192
C -0.3788 1.5185 2.5385
C 0.5498 -0.6670 -1.0720
C 0.8106 0.8393 -1.1316
C 0.9145 1.4479 0.2705
H 1.6937 -1.5661 -4.5218
H -0.6204 2.5720 2.6720
H 1.4222 -1.1937 -0.6734
C -0.3239 1.1015 1.0728
H -0.0132 1.3079 -1.6742
C 1.8093 -1.0563 -3.5679
C -0.5216 -0.4076 1.1496
C -1.4389 0.5780 3.1660
C -1.6863 -0.5416 2.1248
H 1.9370 0.0099 -3.7250
H -1.5743 -0.6100 -0.7105
H 1.7252 1.0430 -1.6902
H -1.7520 -1.5302 2.5765
H -1.1996 1.5160 0.5554
H -1.0802 0.1658 4.1077
O -0.7412 -0.6187 -3.3549
H 0.5986 1.3481 2.9959
H -2.3606 1.1135 3.3861

CS(=O)(=O)[C@H]1CC[C@@H]2CCC[C@@H]2C1, C10H18O2S

Rotational constants (GHz): 1.668, 0.408, 0.379

31
CS(=O)(=O)[C@H]1CC[C@@H]2CCC[C@@H]2C1
O 1.1892 -3.3939 1.4151
H 0.9894 -0.6650 3.6098
C 1.4978 -1.5179 3.1718
H 0.4885 -0.4294 -2.0132
H -2.2947 0.3573 -1.0557
C -0.3558 0.2216 1.1454
H 0.9186 2.7764 0.0916
H 1.5031 1.2455 -0.5213
H -1.1832 1.3592 -3.2916
C -0.5184 -0.6750 -1.6611
H -1.4198 -1.9558 -0.1768
C 0.2997 2.3308 -1.9791
H 0.0866 -2.5870 -0.8346
C -1.2445 0.5992 -1.2376
H -1.0405 -1.1270 -2.5060
H 0.2345 0.7058 1.9267
H 1.3708 -0.8507 0.3538
H 1.0453 1.9470 -2.6740
H 1.6557 -2.2887 3.9227
C -1.0882 1.7183 -2.2668
C -0.4194 -1.6766 -0.5167
H 0.2840 3.4120 -2.1020
C 0.3370 -1.0459 0.6521
C -0.6045 1.2152 0.0126
O -0.8316 -2.4685 2.5244
H 2.4454 -1.2354 2.7212
H -1.2878 1.9823 0.3881
H -1.3072 -0.0717 1.5932
C 0.6479 1.9230 -0.5288
S 0.4684 -2.2714 1.9464
H -1.8662 2.4667 -2.1096